# Reaction enthalpies from bond strengths, calculated (isolated molecules, 298.15 K, bond dissociation enthalpies in kcal/mol, ±0.6 kcal/mol)

CC(=O)Oc1cccc2cc(C#N)[nH]c12 + [H][H] (hydrogen) → N#Cc1cc2cccc(OC=O)c2[nH]1 + C (methane)
Broken: C-C in CC(=O)Oc1cccc2cc(C#N)[nH]c12 93.5, H-H in [H][H] (hydrogen) 104.1
Formed: C-H in N#Cc1cc2cccc(OC=O)c2[nH]1 97.8, C-H in C (methane) 104.7
ΔH = 197.6 - 202.5 = -4.9 kcal/mol

CC(=O)Oc1cccc2cc(C(N)=O)[nH]c12 + [H][H] (hydrogen) → C (methane) + NC(=O)c1cc2cccc(OC=O)c2[nH]1
Broken: C-C in CC(=O)Oc1cccc2cc(C(N)=O)[nH]c12 93.2, H-H in [H][H] (hydrogen) 104.1
Formed: C-H in C (methane) 104.7, C-H in NC(=O)c1cc2cccc(OC=O)c2[nH]1 97.6
ΔH = 197.3 - 202.3 = -5.0 kcal/mol

CC(=O)Oc1cccc2cc(C)[nH]c12 + C (methane) → CCc1cc2cccc(OC(C)=O)c2[nH]1 + [H][H] (hydrogen)
Broken: C-H in CC(=O)Oc1cccc2cc(C)[nH]c12 87.3, C-H in C (methane) 104.7
Formed: C-C in CCc1cc2cccc(OC(C)=O)c2[nH]1 75.0, H-H in [H][H] (hydrogen) 104.1
ΔH = 192.0 - 179.1 = 12.9 kcal/mol